Calculated conformers of COCC1=C[C@@H](C(C)C)C1 (isolated molecules, atoms numbered as in the SMILES, hydrogens last, machine-learned potential, ±0.4 kJ/mol):

| conformer | shape | ΔE (kJ/mol) |
| --- | --- | --- |
| 1 | C1-O2-C3-C4 68°; O2-C3-C4-C5 -128°; C5-C6-C7-C8 170° | 0.0 |
| 2 | C1-O2-C3-C4 -68°; O2-C3-C4-C5 125°; C5-C6-C7-C8 170° | 0.6 |
| 3 | C1-O2-C3-C4 177°; O2-C3-C4-C5 127°; C5-C6-C7-C8 -66° | 2.4 |
| 4 | C1-O2-C3-C4 68°; O2-C3-C4-C5 -126°; C5-C6-C7-C8 170° | 3.5 |
| 5 | C1-O2-C3-C4 -67°; O2-C3-C4-C5 126°; C5-C6-C7-C8 45° | 5.0 |